## Bonds broken and formed (computed, gas phase, 298.15 K, bond dissociation enthalpies in kJ/mol, ±2 kJ/mol)

NCOC(=O)C(N)S + Br -> NBr + NCOC(=O)CS: ΔH 99.4 kJ/mol
  broken: N-C in NCOC(=O)C(N)S 304.1, Br-H in Br 364.7
  formed: N-Br in NBr 217.8, C-H in NCOC(=O)CS 351.6

C=CCC(=O)N(C)CF + BrBr -> C=CBr + CN(CF)C(=O)CBr: ΔH -8.7 kJ/mol
  broken: C-C in C=CCC(=O)N(C)CF 404.1, Br-Br in BrBr 192.5
  formed: C-Br in C=CBr 333.9, C-Br in CN(CF)C(=O)CBr 271.4